## Conformers of C=COP(=O)(OC)OC (computed, isolated molecules, atoms numbered as in the SMILES, hydrogens last, ±0.004 eV)

| conformer | shape | ΔE (eV) |
| --- | --- | --- |
| 1 | C1-C2-O3-P4 165°; C2-O3-P4-O5 29°; O3-P4-O6-C7 -81°; O3-P4-O8-C9 172° | 0.000 |
| 2 | C1-C2-O3-P4 -168°; C2-O3-P4-O5 -26°; O3-P4-O6-C7 53°; O3-P4-O8-C9 74° | 0.014 |
| 3 | C1-C2-O3-P4 -178°; C2-O3-P4-O5 -3°; O3-P4-O6-C7 -74°; O3-P4-O8-C9 75° | 0.020 |
| 4 | C1-C2-O3-P4 172°; C2-O3-P4-O5 -177°; O3-P4-O6-C7 -85°; O3-P4-O8-C9 172° | 0.046 |
| 5 | C1-C2-O3-P4 -179°; C2-O3-P4-O5 179°; O3-P4-O6-C7 79°; O3-P4-O8-C9 -78° | 0.057 |